Acidities (computed, gas phase, 298.15 K, ±2 kJ/mol)

**CC(=O)NC1CCCCC1C=O**

| ion formed | atom | deprotonation enthalpy (kJ/mol) |
| --- | --- | --- |
| CC(=O)NC1CCCC[C-]1C=O | C | 1454 |
| CC(=O)[N-]C1CCCCC1C=O | N | 1473 |
| [CH2-]C(=O)NC1CCCCC1C=O | C | 1553 |

**CC(=O)NC1CCCCC1CN**

| ion formed | atom | deprotonation enthalpy (kJ/mol) |
| --- | --- | --- |
| CC(=O)[N-]C1CCCCC1CN | N | 1481 |
| [CH2-]C(=O)NC1CCCCC1CN | C | 1579 |

**CC(=O)NC1CCCCC1CO**

| ion formed | atom | deprotonation enthalpy (kJ/mol) |
| --- | --- | --- |
| CC(=O)[N-]C1CCCCC1CO | N | 1463 |
| [CH2-]C(=O)NC1CCCCC1CO | C | 1540 |

**CC(=O)NC1CCCCC1Cc1ccccc1**

| ion formed | atom | deprotonation enthalpy (kJ/mol) |
| --- | --- | --- |
| CC(=O)[N-]C1CCCCC1Cc1ccccc1 | N | 1484 |
| [CH2-]C(=O)NC1CCCCC1Cc1ccccc1 | C | 1564 |

**CC(=O)NC1CCCCC1N**

| ion formed | atom | deprotonation enthalpy (kJ/mol) |
| --- | --- | --- |
| CC(=O)[N-]C1CCCCC1N | N | 1487 |
| [CH2-]C(=O)NC1CCCCC1N | C | 1562 |
| CC(=O)NC1CCCCC1[NH-] | N | 1583 |

**CC(=O)NC1CCCCC1N(C)C**

| ion formed | atom | deprotonation enthalpy (kJ/mol) |
| --- | --- | --- |
| CC(=O)[N-]C1CCCCC1N(C)C | N | 1499 |
| [CH2-]C(=O)NC1CCCCC1N(C)C | C | 1576 |

**CC(=O)NC1CCCCC1OC(C)=O**

| ion formed | atom | deprotonation enthalpy (kJ/mol) |
| --- | --- | --- |
| CC(=O)[N-]C1CCCCC1OC(C)=O | N | 1483 |
| [CH2-]C(=O)OC1CCCCC1NC(C)=O | C | 1497 |
| [CH2-]C(=O)NC1CCCCC1OC(C)=O | C | 1561 |

**CC(=O)OC1CCCCC1Br**

| ion formed | atom | deprotonation enthalpy (kJ/mol) |
| --- | --- | --- |
| [CH2-]C(=O)OC1CCCCC1Br | C | 1525 |

**CC(=O)OC1CCCCC1C(C)=O**

| ion formed | atom | deprotonation enthalpy (kJ/mol) |
| --- | --- | --- |
| [CH2-]C(=O)C1CCCCC1OC(C)=O | C | 1510 |
| [CH2-]C(=O)OC1CCCCC1C(C)=O | C | 1526 |

**CC(=O)OC1CCCCC1C(C)C**

| ion formed | atom | deprotonation enthalpy (kJ/mol) |
| --- | --- | --- |
| [CH2-]C(=O)OC1CCCCC1C(C)C | C | 1545 |

**CC(=O)OC1CCCCC1C(N)=O**

| ion formed | atom | deprotonation enthalpy (kJ/mol) |
| --- | --- | --- |
| CC(=O)OC1CCCCC1C([NH-])=O | N | 1489 |
| [CH2-]C(=O)OC1CCCCC1C(N)=O | C | 1495 |

**CC(=O)OC1CCCCC1C1CC1**

| ion formed | atom | deprotonation enthalpy (kJ/mol) |
| --- | --- | --- |
| [CH2-]C(=O)OC1CCCCC1C1CC1 | C | 1550 |